# Acidities (computed, gas phase, 298.15 K, from a machine-learned potential, ±0.5 kcal/mol)

## COc1ccc(N)[nH]1

ion formed	atom	deprotonation enthalpy (kcal/mol)
COc1ccc(N)[n-]1	N	353.8
COc1ccc([NH-])[nH]1	N	372.3

## CCc1c[nH]c(C)n1

ion formed	atom	deprotonation enthalpy (kcal/mol)
CCc1c[n-]c(C)n1	N	351.3

## Nc1cocc1C(=O)O

ion formed	atom	deprotonation enthalpy (kcal/mol)
Nc1cocc1C(=O)[O-]	O	337.2
[NH-]c1cocc1C(=O)O	N	368.3

## O=C(Br)CC1CO1

ion formed	atom	deprotonation enthalpy (kcal/mol)
O=C(Br)[CH-]C1CO1	C	337.6

## C#CCC=C(C)CC#N

ion formed	atom	deprotonation enthalpy (kcal/mol)
C#CCC=C(C)[CH-]C#N	C	350.2
[C-]#CCC=C(C)CC#N	C	370.4

## C#CC1CCNCC1

ion formed	atom	deprotonation enthalpy (kcal/mol)
[C-]#CC1CCNCC1	C	378.4
C#CC1CC[N-]CC1	N	385.9

## Nc1cscc1Cl

ion formed	atom	deprotonation enthalpy (kcal/mol)
[NH-]c1cscc1Cl	N	364.3

## CC(=O)OCOCO

ion formed	atom	deprotonation enthalpy (kcal/mol)
[CH2-]C(=O)OCOCO	C	356.6
CC(=O)OCOC[O-]	O	358.3

## C#CCC(C)C[N+](=O)[O-]

ion formed	atom	deprotonation enthalpy (kcal/mol)
C#CCC(C)[CH-][N+](=O)[O-]	C	351.1
[C-]#CCC(C)C[N+](=O)[O-]	C	369.8